**Computed geometry (isolated molecules, Å, at the energy minimum)**

16
C6H9Cl
H -1.45 -0.37 1.92
C 0.15 -0.65 -1.12
H 0.54 -1.48 -1.70
H -2.08 0.24 0.40
H 1.44 2.22 0.40
H 1.57 0.87 -1.69
C 0.83 1.33 0.26
H 0.28 -1.62 0.80
C -1.16 -0.03 0.92
H -0.62 -0.16 -1.71
Cl -1.66 -2.45 -0.19
H 2.15 -0.19 -0.43
C -0.47 -1.15 0.17
C 1.26 0.34 -0.78
H -0.52 1.93 1.74
C -0.26 1.17 1.02
SMILES: Cl[C@@H]1CC=CCC1